Conformers (computed, gas phase, atoms numbered as in the SMILES, hydrogens last, from a machine-learned potential, ±0.4 kJ/mol)

**C/C(=C/N(C)C)c1ccc(N)cc1**

| conformer | shape | ΔE (kJ/mol) |
| --- | --- | --- |
| 1 | C2-C3-N4-C5 -173°; C1-C2-C7-C8 30°; C9-C10-N11-H26 -155° | 0.00 |
| 2 | C2-C3-N4-C5 -61°; C1-C2-C7-C8 151°; C9-C10-N11-H26 -27° | 0.04 |
| 3 | C2-C3-N4-C5 -59°; C1-C2-C7-C8 -32°; C9-C10-N11-H26 -156° | 0.22 |

**C/C(=C\N(C)C)c1ccc(N)cc1**

| conformer | shape | ΔE (kJ/mol) |
| --- | --- | --- |
| 1 | C2-C3-N4-C5 -162°; C1-C2-C7-C8 -143°; C9-C10-N11-H26 -158° | 0.00 |
| 2 | C2-C3-N4-C5 -72°; C1-C2-C7-C8 -40°; C9-C10-N11-H26 27° | 0.00 |
| 3 | C2-C3-N4-C5 -159°; C1-C2-C7-C8 -30°; C9-C10-N11-H26 -155° | 0.20 |
| 4 | C2-C3-N4-C5 -143°; C1-C2-C7-C8 -136°; C9-C10-N11-H26 -156° | 8.19 |
| 5 | C2-C3-N4-C5 -151°; C1-C2-C7-C8 144°; C9-C10-N11-H26 29° | 9.54 |

**C/C(=C\N(C)C)c1ccccc1**

| conformer | shape | ΔE (kJ/mol) |
| --- | --- | --- |
| 1 | C2-C3-N4-C5 -144°; C1-C2-C7-C8 -137° | 0.00 |
| 2 | C2-C3-N4-C5 14°; C1-C2-C7-C8 35° | 0.54 |